Reaction enthalpies from bond strengths (calculated, isolated molecules, 298.15 K, bond dissociation enthalpies in kcal/mol, ±0.5 kcal/mol)

C=C(C)CCCO + Br → CBr + C=CCCCO; broken C-C in C=C(C)CCCO 99.7, Br-H in Br 87.2; formed C-Br in CBr 70.2, C-H in C=CCCCO 107.9; ΔH 186.9 - 178.1 = 8.8 kcal/mol

C=CC(C)CO + CCl → CC(C)CO + C=CCl; broken C-C in C=CC(C)CO 100.5, C-Cl in CCl 83.6; formed C-C in CC(C)CO 88.7, C-Cl in C=CCl 94.6; ΔH 184.1 - 183.3 = 0.8 kcal/mol